Tautomers (calculated, isolated molecules, 298.15 K, machine-learned potential, ±2 kJ/mol)

| tautomer A | tautomer B | ΔH (A to B) (kJ/mol) | ΔG (A to B) (kJ/mol) | B at equilibrium (%) |
| --- | --- | --- | --- | --- |
| CON1CCC(SC)C=C1O | CON1CCC(SC)CC1=O | -72.5 | -74.1 | >99 |
| CON1CCC(=[N+]([O-])O)C=C1O | CON1CCC([N+](=O)[O-])CC1=O | -86.4 | -86.3 | >99 |
| CON1CCC(=[N+]([O-])O)CC1=O | CON1CCC([N+](=O)[O-])CC1=O | -48.7 | -45.9 | >99 |
| CON1CCC([N+](=O)[O-])C=C1O | CON1CCC([N+](=O)[O-])CC1=O | -64.7 | -65.2 | >99 |